Conformers, calculated (gas phase, atoms numbered as in the SMILES, hydrogens last, ±0.4 kJ/mol)

COC[C@H](Br)CO

| conformer | shape | relative energy (kJ/mol) |
| --- | --- | --- |
| 1 | C1-O2-C3-C4 179°; O2-C3-C4-Br5 179°; C3-C4-C6-O7 -74°; C4-C6-O7-H16 51°; hydrogen bond O7-H···O2 1.99 Å | 0.0 |
| 2 | C1-O2-C3-C4 -176°; O2-C3-C4-Br5 -174°; C3-C4-C6-O7 58°; C4-C6-O7-H16 63° | 0.9 |
| 3 | C1-O2-C3-C4 178°; O2-C3-C4-Br5 -176°; C3-C4-C6-O7 -177°; C4-C6-O7-H16 -60° | 2.1 |
| 4 | C1-O2-C3-C4 80°; O2-C3-C4-Br5 178°; C3-C4-C6-O7 -71°; C4-C6-O7-H16 56°; hydrogen bond O7-H···O2 2.04 Å | 2.6 |
| 5 | C1-O2-C3-C4 78°; O2-C3-C4-Br5 -179°; C3-C4-C6-O7 -176°; C4-C6-O7-H16 -61° | 5.3 |

COC[C@H](CO)CC(F)(F)F

| conformer | shape | relative energy (kJ/mol) |
| --- | --- | --- |
| 1 | C1-O2-C3-C4 179°; O2-C3-C4-C5 63°; C3-C4-C5-O6 -72°; C4-C5-O6-H20 49°; C3-C4-C7-C8 -152°; hydrogen bond O6-H···O2 2.00 Å | 0.0 |
| 2 | C1-O2-C3-C4 -179°; O2-C3-C4-C5 -52°; C3-C4-C5-O6 75°; C4-C5-O6-H20 -52°; C3-C4-C7-C8 -59°; hydrogen bond O6-H···O2 1.95 Å | 3.1 |
| 3 | C1-O2-C3-C4 175°; O2-C3-C4-C5 64°; C3-C4-C5-O6 173°; C4-C5-O6-H20 174°; C3-C4-C7-C8 -66° | 4.8 |
| 4 | C1-O2-C3-C4 -178°; O2-C3-C4-C5 -173°; C3-C4-C5-O6 -63°; C4-C5-O6-H20 -170°; C3-C4-C7-C8 -166° | 5.3 |
| 5 | C1-O2-C3-C4 -176°; O2-C3-C4-C5 66°; C3-C4-C5-O6 58°; C4-C5-O6-H20 178°; C3-C4-C7-C8 -167° | 6.8 |

COC[C@H](CO)CCc1ccccc1

| conformer | shape | relative energy (kJ/mol) |
| --- | --- | --- |
| 1 | C1-O2-C3-C4 -180°; O2-C3-C4-C5 60°; C3-C4-C5-O6 -75°; C4-C5-O6-H23 49°; C3-C4-C7-C8 -175°; hydrogen bond O6-H···O2 2.01 Å | 0.0 |
| 2 | C1-O2-C3-C4 175°; O2-C3-C4-C5 64°; C3-C4-C5-O6 -72°; C4-C5-O6-H23 47°; C3-C4-C7-C8 -72°; hydrogen bond O6-H···O2 1.99 Å | 3.1 |
| 3 | C1-O2-C3-C4 -180°; O2-C3-C4-C5 65°; C3-C4-C5-O6 -70°; C4-C5-O6-H23 44°; C3-C4-C7-C8 -56°; hydrogen bond O6-H···O2 2.00 Å | 4.9 |
| 4 | C1-O2-C3-C4 178°; O2-C3-C4-C5 63°; C3-C4-C5-O6 -74°; C4-C5-O6-H23 49°; C3-C4-C7-C8 -151°; hydrogen bond O6-H···O2 2.00 Å | 8.0 |
| 5 | C1-O2-C3-C4 -178°; O2-C3-C4-C5 71°; C3-C4-C5-O6 62°; C4-C5-O6-H23 -176°; C3-C4-C7-C8 -57° | 8.7 |

COCC(CO)CO

| conformer | shape | relative energy (kJ/mol) |
| --- | --- | --- |
| 1 | C1-O2-C3-C4 179°; O2-C3-C4-C5 -54°; C3-C4-C5-O6 80°; C4-C5-O6-H17 -55°; C3-C4-C7-O8 -169°; hydrogen bond O6-H···O2 2.05 Å | 0.0 |
| 2 | C1-O2-C3-C4 -178°; O2-C3-C4-C5 -39°; C3-C4-C5-O6 72°; C4-C5-O6-H17 -62°; C3-C4-C7-O8 -57°; hydrogen bond O6-H···O2 1.93 Å; hydrogen bond O8-H···O6 2.06 Å | 3.9 |
| 3 | C1-O2-C3-C4 -179°; O2-C3-C4-C5 63°; C3-C4-C5-O6 68°; C4-C5-O6-H17 -174°; C3-C4-C7-O8 -53°; hydrogen bond O8-H···O6 2.00 Å | 4.7 |
| 4 | C1-O2-C3-C4 -178°; O2-C3-C4-C5 -178°; C3-C4-C5-O6 -56°; C4-C5-O6-H17 -178°; C3-C4-C7-O8 74°; hydrogen bond O8-H···O2 1.97 Å | 7.6 |
| 5 | C1-O2-C3-C4 180°; O2-C3-C4-C5 58°; C3-C4-C5-O6 -73°; C4-C5-O6-H17 48°; C3-C4-C7-O8 57°; hydrogen bond O6-H···O2 1.97 Å | 7.7 |